## Reaction enthalpies from bond strengths (calculated, gas phase, 298.15 K, bond dissociation enthalpies in kcal/mol, from a machine-learned potential, ±0.5 kcal/mol)

C=CCCC(C)C(C)=O + N → CC(=O)C(C)CCN + C=C: ΔH 10.3 kcal/mol
  broken: C-C in C=CCCC(C)C(C)=O 101.0, N-H in N 107.2
  formed: C-N in CC(=O)C(C)CCN 87.4, C-H in C=C 110.5

C=CCCC(C)C=O + ClCl → O=CCl + C=CCCC(C)Cl: ΔH -29.0 kcal/mol
  broken: C-C in C=CCCC(C)C=O 82.2, Cl-Cl in ClCl 57.8
  formed: C-Cl in O=CCl 82.9, C-Cl in C=CCCC(C)Cl 86.1

C=CCCC(C)CC + O → C=CCCC(C)CO + C: ΔH 8.5 kcal/mol
  broken: C-C in C=CCCC(C)CC 88.8, O-H in O 118.6
  formed: C-O in C=CCCC(C)CO 94.2, C-H in C 104.7